Calculated geometry and vibrations (isolated molecules, Å, at the energy minimum)

C#CC/C=C\O[C@H](C=C)CF, C9H11FO:

22
C#CC/C=C\O[C@H](C=C)CF
C 2.9509 -3.1015 -1.8701
C 2.5124 -2.3971 -0.9960
C 1.9637 -1.5620 0.0740
C 0.5604 -1.9559 0.4375
C -0.4606 -1.1044 0.4848
O -0.3038 0.2167 0.1764
C -1.4569 1.0267 0.2979
C -1.3499 2.1921 -0.6379
C -0.3212 2.4152 -1.4505
C -1.6069 1.5269 1.7194
F -1.9133 0.4708 2.5621
H 3.3379 -3.7180 -2.6422
H 2.6134 -1.6489 0.9479
H 1.9835 -0.5172 -0.2327
H 0.3625 -2.9901 0.6769
H -1.4586 -1.4109 0.7666
H -2.3463 0.4380 0.0457
H -2.1872 2.8797 -0.6156
H 0.5166 1.7355 -1.4882
H -0.3100 3.2781 -2.0994
H -0.6716 1.9713 2.0566
H -2.4151 2.2550 1.7867

Frequencies (harmonic, cm-1): 18, 20, 54, 87, 110, 121, 171, 220, 256, 319, 339, 396, 404, 462, 537, 588, 628, 640, 647, 689, 737, 903, 926, 930, 960, 972, 994, 1010, 1022, 1061, 1068, 1125, 1144, 1201, 1240, 1276, 1281, 1296, 1328, 1330, 1391, 1425, 1441, 1452, 1478, 1500, 1699, 1728, 2176, 3012, 3038, 3062, 3101, 3127, 3159, 3170, 3188, 3213, 3260, 3466
Zero-point energy: 464.1 kJ/mol
Entropy at 298.15 K (vibrations below 60 cm^-1 counted as 60): 464.7 J/(mol K)
Rotational constants (GHz): 1.737, 0.539, 0.433

COc1sc(NC(/C=C(/CC(F)(F)F)c2nnno2)=C/Cl)nc1Cl, C11H8Cl2F3N5O2S:

32
COc1sc(NC(/C=C(/CC(F)(F)F)c2nnno2)=C/Cl)nc1Cl
C -1.4771 -5.0214 -3.2789
O -1.5277 -3.6582 -3.7184
C -0.7831 -2.8291 -2.9668
S -1.4791 -1.9062 -1.6536
C 0.0986 -1.2143 -1.3779
N 0.2241 -0.2862 -0.3841
C 1.3525 0.4548 -0.0475
C 1.2273 1.5474 0.9056
C 0.2085 2.1965 1.5180
C 0.5528 3.3496 2.4332
C 0.5694 2.9378 3.8878
F -0.5905 2.3817 4.2597
F 1.5330 2.0468 4.1351
F 0.7826 3.9924 4.6772
C -1.2193 1.9188 1.4113
N -1.8431 0.8171 1.0997
N -3.1749 1.1271 1.1794
N -3.3549 2.3122 1.5253
O -2.0724 2.8955 1.6972
C 2.5690 0.1935 -0.5937
Cl 3.9857 1.1105 -0.2632
N 1.0454 -1.6278 -2.1702
C 0.5362 -2.5370 -3.0632
Cl 1.5736 -3.2455 -4.2242
H -1.8864 -5.1084 -2.2723
H -2.0842 -5.5869 -3.9774
H -0.4502 -5.3837 -3.2958
H -0.6085 -0.1303 0.1739
H 2.1985 1.9528 1.1537
H -0.1603 4.1655 2.3377
H 1.5431 3.7324 2.1999
H 2.7112 -0.5975 -1.3077

Frequencies (harmonic, cm-1): 13, 14, 28, 38, 42, 50, 56, 70, 76, 107, 124, 154, 157, 163, 177, 210, 215, 224, 235, 245, 253, 275, 321, 373, 403, 433, 441, 468, 491, 513, 531, 540, 570, 597, 605, 636, 647, 654, 674, 680, 703, 720, 727, 797, 814, 828, 852, 866, 927, 941, 957, 994, 1017, 1024, 1035, 1072, 1132, 1173, 1179, 1200, 1203, 1219, 1248, 1274, 1290, 1295, 1314, 1321, 1368, 1396, 1423, 1440, 1473, 1484, 1501, 1509, 1561, 1574, 1600, 1622, 1652, 1677, 3036, 3093, 3115, 3151, 3167, 3191, 3262, 3416
Zero-point energy: 528.4 kJ/mol
Entropy at 298.15 K (vibrations below 60 cm^-1 counted as 60): 683.4 J/(mol K)
Rotational constants (GHz): 0.311, 0.093, 0.076

COc1sc(NC(=C\Cl)/C=C(/CC(F)(F)F)c2nnno2)nc1Cl, C11H8Cl2F3N5O2S:

32
COc1sc(NC(=C\Cl)/C=C(/CC(F)(F)F)c2nnno2)nc1Cl
C -2.9601 -3.4745 0.1644
O -2.3926 -3.3251 1.4761
C -1.5663 -2.2733 1.5688
S -2.1457 -0.6620 1.9204
C -0.4991 -0.1198 1.8735
N -0.2199 1.2284 1.9979
C 0.9920 1.7799 1.5995
C 1.5886 2.7516 2.3151
Cl 0.9269 3.3391 3.7853
C 1.6288 1.3859 0.3416
C 1.0913 0.8557 -0.7686
C 1.9665 0.4014 -1.9059
C 2.0057 1.4027 -3.0355
F 0.7807 1.7007 -3.4837
F 2.7096 0.9317 -4.0671
F 2.5762 2.5511 -2.6523
C -0.3405 0.6414 -0.9871
N -0.8803 -0.4095 -1.5350
N -2.2195 -0.1086 -1.5869
N -2.4657 1.0255 -1.1228
O -1.2302 1.5837 -0.7058
N 0.3957 -1.0262 1.6230
C -0.2153 -2.2375 1.4361
Cl 0.7292 -3.6099 1.0541
H -2.1671 -3.5767 -0.5750
H -3.5642 -4.3742 0.1998
H -3.5800 -2.6122 -0.0808
H -0.7102 1.7305 2.7204
H 2.4795 3.2531 1.9772
H 2.7019 1.5307 0.3334
H 2.9896 0.2550 -1.5686
H 1.5944 -0.5385 -2.3114

Frequencies (harmonic, cm-1): 21, 26, 28, 35, 39, 45, 52, 74, 82, 106, 114, 116, 149, 158, 183, 196, 222, 230, 233, 262, 284, 306, 320, 340, 388, 410, 428, 438, 474, 510, 514, 540, 548, 565, 592, 629, 636, 658, 677, 686, 710, 717, 722, 757, 802, 846, 855, 868, 900, 917, 940, 979, 984, 1016, 1039, 1069, 1121, 1167, 1177, 1192, 1197, 1203, 1244, 1255, 1288, 1290, 1304, 1331, 1395, 1403, 1405, 1429, 1474, 1476, 1492, 1499, 1506, 1550, 1558, 1607, 1653, 1703, 3038, 3085, 3118, 3147, 3170, 3176, 3242, 3599
Zero-point energy: 526.0 kJ/mol
Entropy at 298.15 K (vibrations below 60 cm^-1 counted as 60): 684.2 J/(mol K)
Rotational constants (GHz): 0.212, 0.160, 0.119

COc1sc(NC(=C\Cl)/C=C(\CC(F)(F)F)c2nnno2)nc1Cl, C11H8Cl2F3N5O2S:

32
COc1sc(NC(=C\Cl)/C=C(\CC(F)(F)F)c2nnno2)nc1Cl
C 5.2807 1.5154 1.9052
O 4.9341 0.2084 1.4260
C 3.6110 0.0208 1.2944
S 2.6980 -0.8665 2.4956
C 1.2775 -0.5951 1.5357
N 0.0725 -1.1304 1.9381
C -1.1119 -0.9903 1.2132
C -2.2982 -0.9287 1.8413
Cl -2.4069 -0.8899 3.5597
C -1.0004 -1.0864 -0.2445
C -1.6332 -0.3385 -1.1652
C -2.5372 0.8271 -0.8895
C -3.9989 0.5541 -1.1637
F -4.4895 -0.4147 -0.3701
F -4.7259 1.6504 -0.9355
F -4.2242 0.1709 -2.4188
C -1.2818 -0.5501 -2.5653
N -1.4592 0.2962 -3.5381
N -0.9202 -0.3368 -4.6329
N -0.4635 -1.4624 -4.3524
O -0.6820 -1.6657 -2.9572
N 1.4477 0.0766 0.4384
C 2.7714 0.4130 0.3038
Cl 3.2778 1.2970 -1.0689
H 4.8160 1.6948 2.8747
H 4.9625 2.2737 1.1920
H 6.3606 1.5232 2.0028
H -0.0472 -1.2699 2.9289
H -3.2385 -0.9777 1.3239
H -0.2778 -1.8126 -0.5948
H -2.2571 1.6637 -1.5289
H -2.4562 1.1304 0.1520

Frequencies (harmonic, cm-1): 12, 17, 27, 36, 43, 56, 60, 78, 88, 102, 108, 120, 153, 154, 176, 185, 221, 222, 235, 256, 267, 318, 335, 388, 402, 431, 442, 447, 484, 492, 514, 539, 545, 556, 601, 608, 618, 654, 680, 694, 701, 719, 748, 769, 796, 838, 856, 865, 926, 932, 956, 966, 985, 1020, 1030, 1060, 1114, 1179, 1179, 1189, 1197, 1205, 1244, 1263, 1287, 1289, 1321, 1328, 1378, 1391, 1430, 1447, 1471, 1473, 1500, 1507, 1510, 1560, 1570, 1613, 1667, 1698, 3039, 3080, 3120, 3143, 3168, 3181, 3283, 3596
Zero-point energy: 527.2 kJ/mol
Entropy at 298.15 K (vibrations below 60 cm^-1 counted as 60): 685.1 J/(mol K)
Rotational constants (GHz): 0.237, 0.121, 0.090

N[C@](O)(F)[C@]12C[C@H](C(=O)O)C[C@H]1[C@H](O)[C@H](C(=O)O)[C@H](Br)N2, C11H16BrFN2O6:

37
N[C@](O)(F)[C@]12C[C@H](C(=O)O)C[C@H]1[C@H](O)[C@H](C(=O)O)[C@H](Br)N2
N 0.8496 -1.3902 -2.4214
C 0.7228 -1.6979 -1.0345
O 1.9632 -1.7554 -0.4811
F 0.1555 -2.9823 -0.8891
C -0.2895 -0.7536 -0.3416
C -1.6023 -0.7017 -1.1834
C -1.7475 0.7436 -1.6792
C -1.1336 0.9912 -3.0391
O -0.3819 1.8865 -3.3170
O -1.5838 0.1112 -3.9600
C -1.0410 1.5550 -0.6032
C 0.2009 0.7133 -0.3066
C 0.9456 1.1270 0.9490
O 2.2559 0.5916 0.8558
C 0.2177 0.6568 2.2046
C 0.9522 1.0624 3.4573
O 2.0488 1.5631 3.4827
O 0.2255 0.8285 4.5573
C -0.0958 -0.8319 2.1928
Br 1.5723 -1.8913 2.8257
N -0.6571 -1.2352 0.9899
H 1.7429 -1.7371 -2.7404
H 0.1121 -1.7992 -2.9758
H 2.1267 -1.0092 0.1224
H -2.4286 -0.9251 -0.5122
H -1.6353 -1.4301 -1.9869
H -2.8020 1.0060 -1.7827
H -1.1699 0.3661 -4.7943
H -0.7854 2.5596 -0.9314
H -1.6891 1.6219 0.2734
H 0.8902 0.8402 -1.1429
H 1.0049 2.2191 0.9771
H 2.7073 0.7854 1.6871
H -0.7547 1.1592 2.2373
H 0.7785 1.0604 5.3151
H -0.7389 -1.1032 3.0201
H -0.9362 -2.2047 0.9751

Frequencies (harmonic, cm-1): 45, 61, 69, 78, 85, 88, 99, 111, 146, 167, 203, 208, 224, 266, 277, 294, 308, 326, 335, 388, 398, 407, 420, 451, 478, 487, 494, 514, 554, 561, 575, 585, 595, 606, 618, 631, 665, 679, 690, 716, 731, 772, 820, 838, 855, 865, 890, 960, 968, 989, 993, 1031, 1042, 1056, 1073, 1079, 1111, 1129, 1143, 1161, 1166, 1184, 1192, 1219, 1227, 1254, 1258, 1272, 1287, 1310, 1314, 1322, 1334, 1348, 1356, 1368, 1380, 1399, 1411, 1418, 1424, 1455, 1473, 1485, 1507, 1531, 1653, 1804, 1817, 3028, 3037, 3048, 3067, 3080, 3090, 3129, 3154, 3155, 3534, 3556, 3582, 3629, 3750, 3764, 3769
Zero-point energy: 765.3 kJ/mol
Entropy at 298.15 K (vibrations below 60 cm^-1 counted as 60): 604.2 J/(mol K)
Rotational constants (GHz): 0.471, 0.188, 0.159

N[C@](O)(F)[C@]12C[C@H](C(=O)O)C[C@H]1[C@H](O)[C@@H](C(=O)O)[C@H](Br)N2, C11H16BrFN2O6:

37
N[C@](O)(F)[C@]12C[C@H](C(=O)O)C[C@H]1[C@H](O)[C@@H](C(=O)O)[C@H](Br)N2
N -1.1162 2.6690 1.0848
C -0.1778 1.7689 1.6108
O -0.6827 1.2475 2.7671
F 1.0332 2.4533 1.9491
C 0.2937 0.6638 0.6332
C 0.8870 1.2630 -0.6617
C -0.2104 1.1958 -1.7375
C -0.5762 2.5397 -2.3005
O -0.4174 3.6038 -1.7535
O -1.1688 2.4324 -3.5024
C -1.4561 0.5672 -1.0514
C -0.8902 -0.1952 0.1468
C -0.4299 -1.5735 -0.3049
O -1.5898 -2.3340 -0.5926
C 0.4282 -2.2574 0.7591
C 0.8154 -3.6285 0.2635
O 1.1920 -3.8525 -0.8609
O 0.6753 -4.5783 1.1944
C 1.6515 -1.3810 0.9595
Br 2.8872 -2.1506 2.2593
N 1.2376 -0.1026 1.4640
H -0.7250 3.2307 0.3382
H -1.4526 3.2684 1.8255
H -0.0860 0.5235 3.0041
H 1.2381 2.2802 -0.5007
H 1.7485 0.6712 -0.9714
H 0.0994 0.5683 -2.5715
H -1.4232 3.3266 -3.7644
H -2.1284 1.3458 -0.7030
H -2.0012 -0.0915 -1.7227
H -1.6307 -0.3243 0.9366
H 0.1841 -1.4821 -1.2088
H -1.3398 -3.0453 -1.1875
H -0.1179 -2.3403 1.6978
H 0.9654 -5.4079 0.7922
H 2.2404 -1.3499 0.0386
H 2.0432 0.4756 1.6708

Frequencies (harmonic, cm-1): 33, 41, 50, 52, 81, 108, 109, 112, 130, 161, 192, 198, 223, 240, 264, 286, 314, 326, 347, 351, 367, 386, 407, 438, 454, 458, 507, 525, 550, 566, 578, 606, 622, 627, 632, 664, 678, 693, 757, 765, 775, 787, 835, 845, 862, 883, 911, 943, 960, 978, 1026, 1049, 1066, 1069, 1090, 1091, 1112, 1118, 1140, 1168, 1175, 1187, 1193, 1204, 1212, 1220, 1244, 1266, 1282, 1283, 1298, 1313, 1323, 1331, 1354, 1361, 1380, 1393, 1397, 1434, 1439, 1444, 1474, 1486, 1500, 1509, 1674, 1797, 1800, 3007, 3030, 3064, 3088, 3088, 3097, 3104, 3126, 3150, 3504, 3526, 3605, 3714, 3757, 3765, 3827
Zero-point energy: 765.8 kJ/mol
Entropy at 298.15 K (vibrations below 60 cm^-1 counted as 60): 610.3 J/(mol K)
Rotational constants (GHz): 0.391, 0.172, 0.141